Reaction energies, computed (isolated molecules, 298.15 K, ±0.02 eV)

| reaction | ΔH (eV) |
| --- | --- |
| CC(=O)C(C)CS + methanol (CO) = COC(C)(O)C(C)CS | -0.372 |